Conformers (computed, isolated molecules, atoms numbered as in the SMILES, hydrogens last, from a machine-learned potential, ±0.4 kJ/mol)

C#CCOC(=O)CCC

{"conformer": "1", "shape": "C2-C3-O4-C5 -179°; C3-O4-C5-O6 -1°; O4-C5-C7-C8 165°; C5-C7-C8-C9 -69°", "energy_above_the_lowest_kj_per_mol": 0.0}
{"conformer": "2", "shape": "C2-C3-O4-C5 82°; C3-O4-C5-O6 4°; O4-C5-C7-C8 -157°; C5-C7-C8-C9 69°", "energy_above_the_lowest_kj_per_mol": 0.4}
{"conformer": "3", "shape": "C2-C3-O4-C5 82°; C3-O4-C5-O6 1°; O4-C5-C7-C8 166°; C5-C7-C8-C9 -70°", "energy_above_the_lowest_kj_per_mol": 0.4}
{"conformer": "4", "shape": "C2-C3-O4-C5 -180°; C3-O4-C5-O6 0°; O4-C5-C7-C8 179°; C5-C7-C8-C9 -180°", "energy_above_the_lowest_kj_per_mol": 0.6}
{"conformer": "5", "shape": "C2-C3-O4-C5 82°; C3-O4-C5-O6 3°; O4-C5-C7-C8 -171°; C5-C7-C8-C9 -179°", "energy_above_the_lowest_kj_per_mol": 1.0}

C#CCOC(=O)CCCl

{"conformer": "1", "shape": "C2-C3-O4-C5 81°; C3-O4-C5-O6 3°; O4-C5-C7-C8 -177°; C5-C7-C8-Cl9 -179°", "energy_above_the_lowest_kj_per_mol": 0.0}
{"conformer": "2", "shape": "C2-C3-O4-C5 -180°; C3-O4-C5-O6 0°; O4-C5-C7-C8 180°; C5-C7-C8-Cl9 180°", "energy_above_the_lowest_kj_per_mol": 0.0}
{"conformer": "3", "shape": "C2-C3-O4-C5 81°; C3-O4-C5-O6 2°; O4-C5-C7-C8 -150°; C5-C7-C8-Cl9 70°", "energy_above_the_lowest_kj_per_mol": 0.1}
{"conformer": "4", "shape": "C2-C3-O4-C5 179°; C3-O4-C5-O6 0°; O4-C5-C7-C8 145°; C5-C7-C8-Cl9 -69°", "energy_above_the_lowest_kj_per_mol": 0.3}
{"conformer": "5", "shape": "C2-C3-O4-C5 -176°; C3-O4-C5-O6 2°; O4-C5-C7-C8 47°; C5-C7-C8-Cl9 61°", "energy_above_the_lowest_kj_per_mol": 2.0}

C#CCOC(=O)CCO

{"conformer": "1", "shape": "C2-C3-O4-C5 -178°; C3-O4-C5-O6 1°; O4-C5-C7-C8 -169°; C5-C7-C8-O9 -64°; C7-C8-O9-H17 64°; hydrogen bond O9-H···O6 2.15 Å", "energy_above_the_lowest_kj_per_mol": 0.0}
{"conformer": "2", "shape": "C2-C3-O4-C5 -81°; C3-O4-C5-O6 -2°; O4-C5-C7-C8 -174°; C5-C7-C8-O9 -63°; C7-C8-O9-H17 66°; hydrogen bond O9-H···O6 2.17 Å", "energy_above_the_lowest_kj_per_mol": 0.0}
{"conformer": "3", "shape": "C2-C3-O4-C5 81°; C3-O4-C5-O6 3°; O4-C5-C7-C8 -170°; C5-C7-C8-O9 -64°; C7-C8-O9-H17 64°; hydrogen bond O9-H···O6 2.16 Å", "energy_above_the_lowest_kj_per_mol": 0.1}
{"conformer": "4", "shape": "C2-C3-O4-C5 179°; C3-O4-C5-O6 1°; O4-C5-C7-C8 -42°; C5-C7-C8-O9 75°; C7-C8-O9-H17 -59°", "energy_above_the_lowest_kj_per_mol": 7.7}

C#CCOC(=O)CN

{"conformer": "1", "shape": "C2-C3-O4-C5 -180°; C3-O4-C5-O6 0°; O4-C5-C7-N8 -180°; C5-C7-N8-H14 -58°", "energy_above_the_lowest_kj_per_mol": 0.0}
{"conformer": "2", "shape": "C2-C3-O4-C5 -82°; C3-O4-C5-O6 -3°; O4-C5-C7-N8 174°; C5-C7-N8-H14 -61°", "energy_above_the_lowest_kj_per_mol": 0.2}
{"conformer": "3", "shape": "C2-C3-O4-C5 80°; C3-O4-C5-O6 4°; O4-C5-C7-N8 -161°; C5-C7-N8-H14 -156°", "energy_above_the_lowest_kj_per_mol": 5.0}
{"conformer": "4", "shape": "C2-C3-O4-C5 179°; C3-O4-C5-O6 1°; O4-C5-C7-N8 -160°; C5-C7-N8-H14 -40°", "energy_above_the_lowest_kj_per_mol": 5.1}
{"conformer": "5", "shape": "C2-C3-O4-C5 180°; C3-O4-C5-O6 0°; O4-C5-C7-N8 19°; C5-C7-N8-H14 -56°", "energy_above_the_lowest_kj_per_mol": 6.1}

C#CCOC(=O)CN(C)C

{"conformer": "1", "shape": "C2-C3-O4-C5 179°; C3-O4-C5-O6 0°; O4-C5-C7-N8 -179°; C5-C7-N8-C9 65°", "energy_above_the_lowest_kj_per_mol": 0.0}
{"conformer": "2", "shape": "C2-C3-O4-C5 83°; C3-O4-C5-O6 4°; O4-C5-C7-N8 -173°; C5-C7-N8-C9 64°", "energy_above_the_lowest_kj_per_mol": 0.3}
{"conformer": "3", "shape": "C2-C3-O4-C5 -178°; C3-O4-C5-O6 0°; O4-C5-C7-N8 180°; C5-C7-N8-C9 -167°", "energy_above_the_lowest_kj_per_mol": 2.6}
{"conformer": "4", "shape": "C2-C3-O4-C5 -82°; C3-O4-C5-O6 -3°; O4-C5-C7-N8 174°; C5-C7-N8-C9 71°", "energy_above_the_lowest_kj_per_mol": 2.7}

C#CCOC(=O)CNC(C)=O

{"conformer": "1", "shape": "C2-C3-O4-C5 -80°; C3-O4-C5-O6 -3°; O4-C5-C7-N8 178°; C5-C7-N8-C9 -179°; C7-N8-C9-C10 -179°", "energy_above_the_lowest_kj_per_mol": 0.0}
{"conformer": "2", "shape": "C2-C3-O4-C5 -180°; C3-O4-C5-O6 0°; O4-C5-C7-N8 179°; C5-C7-N8-C9 179°; C7-N8-C9-C10 180°", "energy_above_the_lowest_kj_per_mol": 0.3}
{"conformer": "3", "shape": "C2-C3-O4-C5 81°; C3-O4-C5-O6 2°; O4-C5-C7-N8 -171°; C5-C7-N8-C9 81°; C7-N8-C9-C10 -169°", "energy_above_the_lowest_kj_per_mol": 2.9}
{"conformer": "4", "shape": "C2-C3-O4-C5 179°; C3-O4-C5-O6 -1°; O4-C5-C7-N8 -172°; C5-C7-N8-C9 78°; C7-N8-C9-C10 -167°", "energy_above_the_lowest_kj_per_mol": 3.3}